Computed bond dissociation enthalpy by substituent (isolated molecules, 298.15 K, machine-learned potential, ±0.5 kcal/mol)

substituent: molecule | product | bond dissociation enthalpy (kcal/mol)
- 2-thienyl: O=C(COC(F)(F)F)NCc1cccs1 | O=C(COC(F)(F)F)N[CH]c1cccs1 + [H] | 80.5
- 4-methylphenyl: Cc1ccc(CNC(=O)COC(F)(F)F)cc1 | Cc1ccc([CH]NC(=O)COC(F)(F)F)cc1 + [H] | 82.7
- acetyl: CC(=O)CNC(=O)COC(F)(F)F | CC(=O)[CH]NC(=O)COC(F)(F)F + [H] | 82.9
- aminomethyl: NCCNC(=O)COC(F)(F)F | NC[CH]NC(=O)COC(F)(F)F + [H] | 92.7
- H: CNC(=O)COC(F)(F)F | [CH2]NC(=O)COC(F)(F)F + [H] | 94.1
- phenoxy: O=C(COC(F)(F)F)NCOc1ccccc1 | O=C(COC(F)(F)F)N[CH]Oc1ccccc1 + [H] | 95.2

- acetyl: CC(=O)C(N)CS | CC(=O)C(N)[CH]S + [H] | 92.8
- ethyl: CCC(N)CS | CCC(N)[CH]S + [H] | 93.0
- cyanomethyl: N#CCC(N)CS | N#CCC(N)[CH]S + [H] | 93.0
- H: NCCS | NC[CH]S + [H] | 93.1
- aminomethyl: NCC(N)CS | NCC(N)[CH]S + [H] | 94.0
- allyl: C=CCC(N)CS | C=CCC(N)[CH]S + [H] | 94.2
- fluoromethyl: NC(CF)CS | NC([CH]S)CF + [H] | 94.4
- methoxymethyl: COCC(N)CS | COCC(N)[CH]S + [H] | 94.7

- acetoxy: CC(=O)OCC(C)CCc1ccccc1 | [CH2]C(CCc1ccccc1)COC(C)=O + [H] | 101.3
- amino: CC(CN)CCc1ccccc1 | [CH2]C(CN)CCc1ccccc1 + [H] | 101.4
- H: CC(C)CCc1ccccc1 | [CH2]C(C)CCc1ccccc1 + [H] | 101.5
- cyclopropyl: CC(CCc1ccccc1)CC1CC1 | [CH2]C(CCc1ccccc1)CC1CC1 + [H] | 101.6
- phenyl: CC(CCc1ccccc1)Cc1ccccc1 | [CH2]C(CCc1ccccc1)Cc1ccccc1 + [H] | 101.8
- methylsulfonyl: CC(CCc1ccccc1)CS(C)(=O)=O | [CH2]C(CCc1ccccc1)CS(C)(=O)=O + [H] | 101.9
- bromo: CC(CBr)CCc1ccccc1 | [CH2]C(CBr)CCc1ccccc1 + [H] | 101.9
- ethynyl: C#CCC(C)CCc1ccccc1 | C#CCC([CH2])CCc1ccccc1 + [H] | 102.0